Bonds broken and formed, computed (gas phase, 298.15 K, bond dissociation enthalpies in kcal/mol, from a machine-learned potential, ±0.5 kcal/mol)

O=CCCC(F)F + CCl (chloromethane) → CC(=O)CCC(F)F + Cl (hydrogen chloride); broken C-H in O=CCCC(F)F 90.1, C-Cl in CCl (chloromethane) 83.6; formed C-C in CC(=O)CCC(F)F 85.7, H-Cl in Cl (hydrogen chloride) 103.0; ΔH 173.7 - 188.7 = -15.0 kcal/mol

NCc1nsc(F)n1 + BrBr (bromine) → Fc1nc(Br)ns1 + NCBr; broken C-C in NCc1nsc(F)n1 99.8, Br-Br in BrBr (bromine) 46.0; formed C-Br in Fc1nc(Br)ns1 79.8, C-Br in NCBr 68.1; ΔH 145.8 - 147.9 = -2.1 kcal/mol